A distorted molecule: calculated positions (Å) and forces (eV/Å, ±0.009); atoms in the order of the SMILES, hydrogens last

CC(=O)N(C)Cc1ccco1:

Energy above the relaxed shape: 1.166 eV

22
positions, forces
C -1.355 -2.264 -1.468 2.111 1.356 -1.749
C -0.268 -1.816 -0.447 -3.199 -1.549 -0.112
O -0.263 -2.362 0.659 0.766 0.540 -0.443
N 0.499 -0.824 -0.855 2.889 0.445 3.020
C 0.318 -0.027 -1.994 -0.453 3.004 0.454
C 1.456 -0.274 0.269 -2.481 -0.960 -0.231
C 0.712 0.763 1.057 -0.395 0.908 1.114
C -0.045 0.753 2.256 1.599 -0.100 -3.418
C -0.496 2.024 2.461 0.408 4.554 -0.967
C 0.097 2.852 1.421 -2.639 -1.368 3.197
O 0.748 2.096 0.577 1.150 -2.249 -0.334
H -2.062 -1.440 -1.756 0.717 -0.839 0.325
H -0.778 -2.614 -2.394 -1.030 0.533 0.947
H -1.837 -3.100 -1.076 -0.939 -1.115 0.719
H 1.281 0.370 -2.266 0.490 -0.035 -0.438
H -0.271 0.947 -1.744 0.450 -1.687 -0.524
H -0.096 -0.560 -2.810 -0.474 -0.311 -0.602
H 1.678 -1.145 0.948 -0.092 0.992 -0.973
H 2.299 0.145 -0.236 0.605 0.108 -0.158
H -0.379 -0.086 2.749 -0.210 -1.787 1.001
H -1.126 2.441 3.269 0.580 -0.538 -0.688
H -0.029 3.896 1.212 0.149 0.098 -0.145